Electron affinities of radicals, calculated (isolated molecules, 298.15 K, ±2 kJ/mol):

radical	anion	electron affinity (kJ/mol)
CSCC[C](C)S(C)(=O)=O	CSCC[C-](C)S(C)(=O)=O	181
[CH2]S(=O)(=O)C(C)CCSC	[CH2-]S(=O)(=O)C(C)CCSC	228
O=C1OC[C]1C(F)(F)F	O=C1OC[C-]1C(F)(F)F	286